Geometry and vibrations (calculated, gas phase, Å, at the energy minimum)

N#Cc1ccc(CC(O)(O)c2ccco2)cc1, C13H11NO3:

28
N#Cc1ccc(CC(O)(O)c2ccco2)cc1 C13H11NO3
O -0.0814 -0.9338 1.6360
C 2.2139 -0.1810 -2.6721
C -0.3683 0.3317 1.0862
H 1.4569 0.7574 0.6795
H -3.2197 3.0705 3.6931
C 2.4529 -1.5544 -2.6632
C -2.8156 2.2890 3.0752
H 0.1407 -0.7971 2.5618
H -4.4950 0.8599 2.7196
H 1.8231 -3.4674 -1.9201
H 0.9621 1.3982 -1.9488
C -0.7907 0.0753 -0.3667
O 0.7452 1.1789 1.1726
C -1.4488 1.0284 1.8502
H -1.6485 -0.5948 -0.3481
C 3.5445 -2.0950 -3.4207
C 1.1544 0.3336 -1.9363
H -0.0496 -2.5315 -0.6005
C -3.4845 1.2069 2.6117
H -1.1091 1.0288 -0.7854
O -2.6665 0.4224 1.8591
H -0.6513 2.8443 2.7204
N 4.4281 -2.5299 -4.0305
C 0.3262 -0.5035 -1.1869
C 1.6306 -2.4046 -1.9194
H 2.8494 0.4707 -3.2535
C 0.5792 -1.8774 -1.1870
C -1.4781 2.1743 2.5738

Harmonic vibrations (cm^-1): 31, 42, 43, 63, 98, 138, 150, 186, 266, 283, 293, 315, 357, 395, 411, 423, 442, 466, 494, 549, 552, 582, 610, 656, 681, 715, 725, 755, 784, 832, 842, 859, 874, 888, 899, 906, 925, 978, 987, 993, 1026, 1042, 1074, 1100, 1117, 1132, 1186, 1200, 1219, 1235, 1237, 1247, 1271, 1318, 1324, 1349, 1358, 1414, 1432, 1444, 1485, 1547, 1551, 1611, 1646, 1660, 2281, 3074, 3131, 3184, 3199, 3209, 3213, 3264, 3282, 3294, 3793, 3809
Zero-point energy: 135.0 kcal/mol
Entropy at 298.15 K (vibrations below 60 cm^-1 counted as 60): 511.3 J/(mol K)
Rotational constants (GHz): 1.853, 0.196, 0.190

N#Cc1ccc(CC(O)O)cc1, C9H9NO2:

21
N#Cc1ccc(CC(O)O)cc1 C9H9NO2
H -3.4143 0.4357 -0.9698
H -1.1178 -0.9477 -1.6141
H 3.0008 -0.8760 -0.8038
C 0.0504 1.0858 0.7397
C -2.3694 -0.9589 -0.1530
H 0.9469 -2.0667 -0.1048
C 3.4556 1.7408 -0.6024
H 1.2810 2.8275 0.4849
N 4.4167 2.3008 -0.9252
C -0.0561 -0.2977 0.5777
H -3.2131 -1.6011 0.1028
C 1.2000 1.7581 0.3569
C 1.0166 -0.9941 0.0192
H -1.1000 -2.0735 1.1396
O -2.7771 0.3830 -0.2534
C 2.1730 -0.3325 -0.3727
H -0.7801 1.6350 1.1589
C -1.3176 -1.0235 0.9500
C 2.2650 1.0480 -0.2024
H -1.7530 -0.5957 1.8521
O -1.9076 -1.4472 -1.3803

Harmonic vibrations (cm^-1): 45, 61, 89, 137, 151, 266, 296, 329, 389, 408, 415, 416, 450, 545, 549, 568, 639, 656, 712, 777, 820, 858, 868, 919, 924, 978, 992, 1043, 1069, 1098, 1131, 1200, 1206, 1222, 1236, 1240, 1306, 1326, 1352, 1378, 1422, 1444, 1463, 1486, 1548, 1611, 1661, 2281, 3062, 3074, 3123, 3184, 3199, 3210, 3214, 3784, 3834
Zero-point energy: 103.9 kcal/mol
Entropy at 298.15 K (vibrations below 60 cm^-1 counted as 60): 432.8 J/(mol K)
Rotational constants (GHz): 2.415, 0.475, 0.449

NC(=O)C(O)(O)CCCl, C4H8ClNO3:

17
NC(=O)C(O)(O)CCCl C4H8ClNO3
N -2.3162 0.6641 -0.5627
H 1.7374 -1.1283 2.2583
O 1.2282 0.8067 -0.9711
C 1.5950 -0.9438 1.1988
C 0.2748 -0.2512 0.9448
H 0.2760 0.6549 1.5560
O -0.8359 2.3921 -0.6169
H 0.9879 1.7317 -1.1270
Cl 1.6934 -2.5591 0.4110
H -3.0936 1.2836 -0.7047
O -0.3099 -0.8873 -1.3374
C 0.0701 0.1828 -0.5137
H 0.3214 -1.6031 -1.2057
H 2.4216 -0.3637 0.8043
H -0.5597 -0.8740 1.2651
H -2.4099 -0.3045 -0.8112
C -1.0807 1.1993 -0.5879

Harmonic vibrations (cm^-1): 48, 58, 138, 169, 239, 291, 348, 372, 417, 425, 440, 467, 533, 555, 602, 636, 672, 737, 783, 903, 955, 999, 1063, 1115, 1132, 1177, 1230, 1266, 1322, 1340, 1358, 1391, 1467, 1485, 1510, 1620, 1776, 3045, 3106, 3113, 3179, 3591, 3699, 3724, 3770
Zero-point energy: 83.3 kcal/mol
Entropy at 298.15 K (vibrations below 60 cm^-1 counted as 60): 407.2 J/(mol K)
Rotational constants (GHz): 2.861, 0.780, 0.734

NC(O)(O)CCC(=O)O, C4H9NO4:

18
NC(O)(O)CCC(=O)O C4H9NO4
C 0.8306 0.9567 -0.6043
O -1.2602 -1.4259 0.1759
O 1.4049 0.7745 -2.8771
O -0.3889 -0.3735 -2.2238
H 1.0284 2.0176 -0.7596
H -1.0596 -1.2029 -0.7445
H 0.0563 1.3896 1.3126
H 1.7699 0.5121 -0.2754
H 0.7361 -2.0523 1.5375
N -1.0654 -0.7318 2.2898
H -0.6505 -0.0733 2.9328
C 0.5228 0.3726 -1.9496
C -0.2393 0.7713 0.4651
O 0.8563 -1.2020 1.1037
H -2.0544 -0.5461 2.2068
H 1.1564 0.3378 -3.7018
H -1.2070 1.1346 0.1186
C -0.4365 -0.6593 0.9933

Harmonic vibrations (cm^-1): 36, 59, 179, 216, 247, 261, 328, 374, 417, 483, 520, 539, 552, 610, 638, 647, 686, 778, 828, 843, 932, 958, 1030, 1084, 1093, 1168, 1188, 1220, 1277, 1323, 1344, 1365, 1391, 1439, 1464, 1475, 1491, 1642, 1795, 3058, 3068, 3106, 3116, 3531, 3630, 3676, 3769, 3810
Zero-point energy: 92.5 kcal/mol
Entropy at 298.15 K (vibrations below 60 cm^-1 counted as 60): 397.0 J/(mol K)
Rotational constants (GHz): 3.417, 0.976, 0.900

NCC(O)(O)C(=O)O, C3H7NO4:

15
NCC(O)(O)C(=O)O C3H7NO4
C -0.8837 -0.8484 0.9067
H 0.7194 -2.1061 -0.6876
H -0.7571 1.6172 -0.3422
C -0.2681 -0.4530 -0.4553
O -0.3279 -0.3274 1.9828
H 0.3614 0.3238 1.6838
O 0.9391 -1.1729 -0.6176
O -1.8038 -1.6293 0.9418
H 0.4435 1.1932 -1.5722
H 1.3061 2.2950 0.5400
O -1.1853 -0.7431 -1.4476
H 2.0232 0.8677 0.1890
H -1.8400 -1.3278 -1.0367
C 0.1232 1.0106 -0.5453
N 1.1501 1.3005 0.4605

Harmonic vibrations (cm^-1): 84, 180, 226, 282, 301, 317, 382, 388, 447, 455, 571, 633, 639, 778, 785, 889, 957, 1008, 1045, 1084, 1114, 1174, 1228, 1291, 1300, 1360, 1430, 1488, 1505, 1532, 1648, 1815, 3054, 3123, 3175, 3519, 3607, 3687, 3822
Zero-point energy: 74.8 kcal/mol
Entropy at 298.15 K (vibrations below 60 cm^-1 counted as 60): 363.1 J/(mol K)
Rotational constants (GHz): 2.682, 2.060, 1.511